Isomers (computed, gas phase, 298.15 K)

C16H32F2N2O3S (±0.3 kcal/mol):

isomer	enthalpy above the lowest of these (kcal/mol)
CC(C)(C)[C@@H](CCO)C(C)(C)[C@@H]1CN[C@H](S(N)(=O)=O)[C@@H](C(F)F)C1	0.0
CC(C)(C)[C@@H](CCO)C(C)(C)[C@@H]1CN[C@H](S(N)(=O)=O)[C@H](C(F)F)C1	3.5
CC(C)(C)[C@@H](CCO)C(C)(C)[C@@H]1CN[C@@H](S(N)(=O)=O)[C@@H](C(F)F)C1	3.4
CC(C)(C)[C@@H](CCO)C(C)(C)[C@@H]1CN[C@@H](S(N)(=O)=O)[C@H](C(F)F)C1	0.5

C9H7N5O4 (±0.8 kcal/mol):

isomer	enthalpy above the lowest of these (kcal/mol)
Nc1nonc1Oc1cnnc2c1C[C@@]2(O)C=O	104.1
C=Cc1ncn(C(=O)OC(=O)Nc2cnoc2)n1	24.1
Nc1nc(O)cnc1/C=C(/C(=O)O)c1ncon1	0.0